Distorted molecules, calculated positions (Å), relaxed positions (Å), forces (eV/Å, ±0.009) and work on the way back, half of force times distance (eV). Atoms in the order of the SMILES, hydrogens last

## CC(=O)OC(=O)/C=C\[C@@H](O)[S@](C)=O

atom x y z x0 y0 z0 Fx Fy Fz work
C1 -1.45 -3.46 0.36 -1.58 -3.39 0.24 -1.30 12.04 -0.70 0.55
C2 -1.88 -2.81 1.68 -1.72 -2.83 1.62 1.81 -2.87 -0.43 0.19
O3 -2.46 -3.32 2.62 -2.36 -3.32 2.50 1.44 2.81 -2.55 0.23
O4 -0.90 -1.66 1.79 -0.96 -1.69 1.93 -1.16 -11.34 11.16 0.99
C5 -0.80 -0.75 1.12 -0.80 -0.69 1.02 -2.11 12.54 -10.68 0.91
O6 -1.59 -0.64 0.09 -1.42 -0.61 -0.01 2.78 1.10 2.30 0.14
C7 0.22 0.36 1.67 0.19 0.28 1.52 -5.68 3.37 -10.89 0.77
C8 0.45 1.55 0.91 0.49 1.42 0.88 -1.79 -5.22 1.68 0.28
C9 -0.17 1.99 -0.44 -0.07 1.91 -0.40 9.26 -0.02 4.46 0.55
O10 0.24 3.31 -0.55 0.16 3.27 -0.53 -0.04 -2.35 2.63 0.07
S11 0.79 0.82 -1.72 0.74 1.10 -1.88 -5.32 4.24 -3.32 0.99
C12 2.35 1.29 -1.46 2.44 1.41 -1.40 1.39 4.35 7.26 0.54
O13 0.31 2.12 -3.02 0.44 2.10 -2.94 1.18 -3.37 2.86 0.22
H14 -2.27 -2.84 -0.54 -2.32 -2.93 -0.41 2.52 -1.28 2.62 0.16
H15 -1.87 -4.24 0.26 -1.77 -4.46 0.29 -4.21 -10.94 -0.90 0.98
H16 -0.50 -3.22 -0.04 -0.60 -3.19 -0.18 1.04 -0.01 0.08 -0.06
H17 0.56 -0.08 2.42 0.67 0.04 2.45 4.11 -2.34 6.84 0.19
H18 1.33 1.90 1.31 1.22 2.08 1.32 1.72 2.35 0.26 0.12
H19 -1.07 1.66 -0.49 -1.12 1.64 -0.54 -6.25 -1.40 -1.07 0.20
H20 -0.14 3.43 -1.35 0.07 3.46 -1.48 -1.27 2.10 -4.82 0.21
H21 2.51 2.48 -1.05 2.55 2.46 -1.13 -1.07 -2.92 -1.36 0.06
H22 2.80 0.76 -0.60 2.73 0.75 -0.58 -0.05 -0.26 -0.89 -0.01
H23 2.83 1.26 -2.30 3.04 1.19 -2.28 2.99 -0.60 -4.56 0.29

Sum of the work: 8.57 eV. Energy above the relaxed shape: 9.55 eV

## CC(=O)C/C=N/C(=O)C[SiH3]

atom x y z x0 y0 z0 Fx Fy Fz work
C1 -3.21 -2.45 0.36 -3.21 -2.45 0.38 -0.78 -0.72 0.00 0.00
C2 -2.49 -1.16 0.54 -2.46 -1.16 0.51 2.10 1.44 -1.55 0.05
O3 -2.51 -0.45 1.51 -2.51 -0.47 1.50 -0.52 -0.35 0.37 0.00
C4 -1.54 -0.69 -0.70 -1.62 -0.75 -0.69 -4.24 -5.98 -1.03 0.34
C5 -0.84 0.48 -0.48 -0.83 0.48 -0.44 0.23 2.83 1.06 0.02
N6 0.39 0.51 -0.55 0.44 0.47 -0.51 3.30 0.18 -0.34 0.07
C7 1.11 1.77 -0.34 1.10 1.71 -0.31 1.90 -9.97 6.49 0.39
O8 0.89 2.70 -0.88 0.82 2.70 -0.94 -2.72 10.19 -6.35 0.29
C9 2.23 1.65 0.66 2.22 1.63 0.67 0.79 -1.53 1.04 0.02
Si10 3.84 0.85 -0.15 3.80 0.96 -0.12 -0.01 4.87 0.64 0.28
H11 -3.89 -2.45 -0.53 -3.83 -2.45 -0.51 0.77 0.08 0.72 0.03
H12 -3.80 -2.61 1.27 -3.82 -2.61 1.27 -0.04 -0.01 -0.19 0.00
H13 -2.50 -3.30 0.28 -2.50 -3.27 0.27 -0.23 0.52 -0.18 0.01
H14 -2.34 -0.57 -1.51 -2.31 -0.58 -1.53 1.12 0.02 0.71 0.01
H15 -0.94 -1.64 -1.00 -0.96 -1.57 -0.98 -0.62 1.95 0.41 0.08
H16 -1.40 1.36 -0.16 -1.37 1.39 -0.18 -0.34 0.27 -0.04 0.00
H17 2.48 2.65 1.04 2.43 2.63 1.05 -0.12 -0.46 -0.28 0.01
H18 1.94 0.98 1.56 1.96 0.97 1.50 0.30 0.92 -1.37 0.04
H19 4.92 1.03 0.89 4.88 1.03 0.88 -0.32 -0.29 -0.53 0.01
H20 3.61 -0.43 -0.50 3.61 -0.44 -0.53 -0.34 -2.73 -0.80 0.03
H21 4.16 1.82 -1.38 4.15 1.78 -1.29 -0.23 -1.24 1.20 0.08

Sum of the work: 1.75 eV. Energy above the relaxed shape: 1.69 eV

## C=C[C@@H](CC)N/C=C\C#CC

atom x y z x0 y0 z0 Fx Fy Fz work
C1 -1.06 -2.34 0.07 -1.06 -2.34 0.07 0.02 0.02 -0.01 0.00
C2 -1.95 -1.38 -0.20 -1.95 -1.38 -0.20 0.01 -0.02 0.00 0.00
C3 -1.61 0.04 -0.54 -1.61 0.04 -0.54 -0.03 0.00 -0.01 0.00
C4 -2.26 1.00 0.46 -2.26 1.00 0.46 0.07 -0.03 -0.11 0.00
C5 -2.14 2.46 0.05 -2.14 2.46 0.05 2.67 -3.63 -4.14 0.00
N6 -0.18 0.31 -0.61 -0.18 0.31 -0.61 0.03 -0.01 0.03 0.00
C7 0.54 -0.12 -1.70 0.54 -0.12 -1.70 0.00 0.00 -0.02 0.00
C8 1.85 -0.42 -1.68 1.85 -0.42 -1.68 -0.01 0.01 0.02 0.00
C9 2.60 -0.40 -0.46 2.60 -0.40 -0.46 0.00 0.00 -0.01 0.00
C10 3.18 -0.37 0.60 3.18 -0.37 0.60 -0.01 0.00 -0.01 0.00
C11 3.91 -0.34 1.86 3.91 -0.34 1.86 0.00 0.00 0.04 0.00
H12 -1.38 -3.34 0.32 -1.38 -3.34 0.32 0.00 -0.01 0.01 0.00
H13 0.01 -2.16 0.04 0.01 -2.16 0.04 -0.01 0.00 0.00 0.00
H14 -3.01 -1.61 -0.16 -3.01 -1.61 -0.16 -0.01 0.00 0.00 0.00
H15 -2.02 0.27 -1.53 -2.02 0.27 -1.53 0.01 0.00 0.02 0.00
H16 -3.31 0.72 0.57 -3.31 0.72 0.57 -0.02 0.00 0.00 0.00
H17 -1.79 0.84 1.44 -1.79 0.84 1.44 0.00 0.00 0.02 0.00
H18 -2.63 2.63 -0.91 -2.63 2.63 -0.91 0.05 -0.06 -0.06 0.00
H19 -2.56 3.03 0.70 -2.62 3.11 0.78 -2.80 3.82 4.34 0.41
H20 -1.10 2.76 -0.05 -1.10 2.76 -0.05 0.03 -0.07 -0.08 0.00
H21 0.31 0.22 0.27 0.31 0.22 0.27 -0.02 0.00 -0.02 0.00
H22 -0.02 -0.17 -2.62 -0.02 -0.17 -2.62 0.01 0.00 0.01 0.00
H23 2.35 -0.68 -2.60 2.35 -0.68 -2.60 0.00 0.00 0.00 0.00
H24 3.23 -0.48 2.70 3.23 -0.48 2.70 0.01 0.00 -0.01 0.00
H25 4.43 0.60 1.99 4.43 0.60 1.99 0.00 0.00 0.00 0.00
H26 4.65 -1.14 1.89 4.65 -1.14 1.89 0.00 0.00 0.00 0.00

Sum of the work: 0.41 eV. Energy above the relaxed shape: 0.37 eV

## C#CN1CCN=N1

atom x y z x0 y0 z0 Fx Fy Fz work
C1 -2.45 -1.55 -0.03 -2.47 -1.63 -0.09 -6.98 -5.23 1.09 0.25
C2 -1.52 -0.89 -0.20 -1.53 -0.89 -0.26 5.15 4.19 -1.25 0.01
N3 -0.46 -0.10 -0.46 -0.45 -0.11 -0.46 -0.58 -0.36 -0.87 0.00
C4 0.74 -0.23 0.26 0.77 -0.28 0.33 -0.01 -5.45 4.64 0.30
C5 1.42 1.01 0.01 1.44 1.05 0.03 3.92 0.60 1.28 0.06
N6 0.37 1.84 -0.34 0.32 1.93 -0.37 2.93 6.00 -0.05 0.20
N7 -0.62 1.30 -0.64 -0.69 1.27 -0.63 -5.32 -2.48 -1.03 0.22
H8 -3.33 -2.23 0.05 -3.30 -2.27 0.05 1.66 1.31 -0.07 0.00
H9 0.47 -0.48 1.46 0.52 -0.41 1.38 0.68 1.06 -2.69 0.16
H10 1.27 -1.18 -0.02 1.33 -1.14 -0.03 -0.22 1.04 -0.03 0.01
H11 2.10 0.90 -0.86 2.12 0.99 -0.82 -0.27 0.36 0.38 0.02
H12 2.02 1.50 0.87 1.96 1.49 0.87 -0.96 -1.03 -1.40 0.03

Sum of the work: 1.26 eV. Energy above the relaxed shape: 1.30 eV

## N#CC/C=C\OCC1CC1

atom x y z x0 y0 z0 Fx Fy Fz work
N1 2.69 -3.47 1.25 2.69 -3.47 1.23 -1.75 3.01 -5.05 0.05
C2 2.35 -2.87 0.24 2.39 -2.87 0.29 2.11 -3.51 6.14 0.20
C3 2.00 -2.12 -0.93 2.01 -2.10 -0.90 -0.81 1.56 -0.43 0.01
C4 2.18 -0.57 -0.68 2.11 -0.62 -0.65 -2.73 -2.55 -0.58 0.15
C5 1.12 0.22 -0.79 1.08 0.21 -0.82 -1.00 0.59 -0.82 0.03
O6 -0.10 -0.23 -1.29 -0.13 -0.22 -1.29 0.66 1.46 0.64 0.00
C7 -1.24 0.71 -0.99 -1.22 0.63 -0.96 3.13 -2.69 3.97 0.20
C8 -1.64 0.45 0.52 -1.62 0.52 0.48 1.17 2.46 -2.76 0.15
C9 -0.97 1.38 1.47 -0.99 1.42 1.50 1.14 -0.26 1.82 0.01
C10 -2.34 1.64 1.13 -2.41 1.65 1.09 -3.83 0.84 -1.25 0.16
H11 2.67 -2.42 -1.70 2.66 -2.41 -1.72 0.31 -0.23 -0.63 0.00
H12 0.96 -2.42 -1.22 0.99 -2.36 -1.17 0.92 0.74 0.15 0.04
H13 3.06 -0.23 -0.27 3.05 -0.21 -0.33 1.79 0.65 0.58 -0.02
H14 1.20 1.32 -0.62 1.17 1.27 -0.64 -0.14 -0.79 0.00 0.02
H15 -1.95 0.25 -1.55 -2.03 0.31 -1.61 -2.57 -0.53 -2.36 0.16
H16 -0.90 1.69 -1.21 -0.97 1.67 -1.20 -0.33 0.84 -0.19 0.00
H17 -1.84 -0.58 0.76 -1.87 -0.48 0.81 -0.20 -0.17 0.23 0.00
H18 -0.82 1.00 2.48 -0.80 1.02 2.49 0.23 0.03 -0.17 0.00
H19 -0.23 2.12 1.19 -0.25 2.14 1.16 0.15 -0.30 -0.29 0.00
H20 -3.20 1.37 1.77 -3.20 1.40 1.78 0.91 0.32 0.07 0.01
H21 -2.65 2.51 0.45 -2.62 2.50 0.46 0.84 -1.47 0.92 0.02

Sum of the work: 1.19 eV. Energy above the relaxed shape: 1.27 eV